**Geometry (calculated, isolated molecules, Å, at the energy minimum)**

C=C(C(C)C)[C@H](/C=N/O)c1nc(S(C)(=O)=O)n[nH]1, C10H16N4O3S

34
C10H16N4O3S
C 0.110 2.530 -0.907
C 0.450 1.682 0.065
C -0.001 1.797 1.502
C 1.159 2.261 2.387
C -1.198 2.718 1.684
C 1.336 0.469 -0.239
C 2.300 0.773 -1.341
N 2.188 0.273 -2.505
O 3.190 0.760 -3.350
C 0.468 -0.736 -0.435
N -0.128 -1.384 0.553
C -0.845 -2.320 -0.110
S -1.861 -3.487 0.748
C -2.549 -4.422 -0.577
O -2.909 -2.758 1.391
O -1.002 -4.336 1.513
N -0.738 -2.308 -1.425
N 0.108 -1.273 -1.612
H 0.471 2.408 -1.919
H -0.550 3.363 -0.718
H -0.289 0.791 1.821
H 1.461 3.273 2.114
H 0.854 2.265 3.433
H 2.031 1.613 2.305
H -0.946 3.749 1.436
H -2.037 2.408 1.063
H -1.520 2.700 2.725
H 1.926 0.259 0.656
H 3.090 1.489 -1.129
H 3.025 0.298 -4.175
H -3.138 -3.768 -1.210
H -1.749 -4.899 -1.133
H -3.179 -5.163 -0.090
H 0.469 -1.024 -2.519

Rotational constants (GHz): 0.519, 0.236, 0.181

C=C(C(C)C)[C@H](/C=N\O)c1nc(S(C)(=O)=O)n[nH]1, C10H16N4O3S

34
C10H16N4O3S
C 3.072 -0.062 0.090
C 1.870 0.467 -0.142
C 1.339 1.665 0.623
C 2.128 2.930 0.275
C 1.358 1.430 2.131
C 1.008 -0.124 -1.236
C 0.676 0.906 -2.291
N 0.379 0.678 -3.510
O 0.335 -0.711 -3.777
C -0.256 -0.725 -0.689
N -0.650 -0.745 0.570
C -1.831 -1.405 0.491
S -2.812 -1.715 1.930
C -4.251 -2.462 1.242
O -3.169 -0.447 2.485
O -2.127 -2.683 2.728
N -2.198 -1.795 -0.714
N -1.168 -1.346 -1.461
H 3.720 0.330 0.862
H 3.437 -0.905 -0.479
H 0.296 1.815 0.331
H 1.706 3.794 0.789
H 3.166 2.822 0.589
H 2.130 3.138 -0.795
H 0.923 2.285 2.648
H 2.382 1.311 2.487
H 0.791 0.539 2.388
H 1.559 -0.925 -1.732
H 0.693 1.957 -2.037
H 0.216 -0.728 -4.730
H -4.888 -2.673 2.098
H -4.729 -1.762 0.565
H -3.970 -3.378 0.732
H -1.132 -1.476 -2.460

Rotational constants (GHz): 0.549, 0.254, 0.195

CC(C)(C)[P@H]CCO, C6H15OP

23
C6H15OP
C -0.010 -1.372 -1.483
C -0.689 -0.940 -0.184
C -2.184 -1.249 -0.266
C -0.076 -1.686 0.997
P -0.543 0.912 -0.034
C 1.210 1.170 0.502
C 1.558 2.654 0.460
O 1.499 3.181 -0.852
H -0.139 -2.447 -1.625
H 1.061 -1.167 -1.466
H -0.441 -0.861 -2.344
H -2.699 -0.963 0.652
H -2.331 -2.321 -0.415
H -2.652 -0.724 -1.099
H -0.241 -2.760 0.882
H -0.528 -1.374 1.939
H 1.000 -1.522 1.063
H -1.144 1.034 1.241
H 1.859 0.644 -0.201
H 1.390 0.768 1.499
H 0.900 3.214 1.134
H 2.581 2.809 0.797
H 0.618 3.000 -1.196

Rotational constants (GHz): 3.145, 0.857, 0.837

O=C(C[N+](=O)[O-])/N=C/CCO, C5H8N2O4

19
C5H8N2O4
O 0.711 -0.780 -2.631
C 0.385 0.025 -1.797
C 0.062 1.460 -2.171
N -1.016 1.999 -1.296
O -0.803 3.029 -0.683
O -2.052 1.349 -1.266
N 0.392 -0.208 -0.415
C -0.301 -1.184 0.025
C -0.334 -1.538 1.471
C 0.437 -0.576 2.358
O 1.824 -0.593 2.085
H 0.933 2.096 -2.045
H -0.306 1.489 -3.191
H -0.901 -1.786 -0.661
H -1.382 -1.591 1.782
H 0.068 -2.550 1.575
H 0.029 0.432 2.248
H 0.324 -0.873 3.398
H 1.933 -0.202 1.214

Rotational constants (GHz): 1.520, 0.712, 0.603

O=C(C[N+](=O)[O-])/N=C\CCO, C5H8N2O4

19
C5H8N2O4
O 1.240 -0.607 -2.130
C 0.389 0.025 -1.557
C -1.078 -0.318 -1.800
N -2.010 0.738 -1.319
O -2.260 0.773 -0.116
O -2.460 1.508 -2.143
N 0.616 1.141 -0.762
C 1.192 1.074 0.370
C 1.604 -0.168 1.094
C 0.470 -0.671 1.992
O -0.621 -1.142 1.230
H -1.246 -0.438 -2.863
H -1.303 -1.227 -1.248
H 1.343 2.023 0.881
H 2.477 0.054 1.709
H 1.863 -0.953 0.386
H 0.156 0.109 2.690
H 0.836 -1.512 2.577
H -1.207 -0.408 1.009

Rotational constants (GHz): 1.590, 0.897, 0.724

C/C(N)=C/S(C)(=O)=O, C4H9NO2S

17
C4H9NO2S
C 2.054 -1.408 -0.188
C 0.669 -0.885 0.045
N -0.332 -1.743 -0.285
C 0.492 0.375 0.514
S -1.046 1.089 0.831
C -1.459 1.960 -0.651
O -2.031 0.043 0.976
O -0.893 2.065 1.869
H 2.223 -2.299 0.418
H 2.801 -0.664 0.070
H 2.176 -1.685 -1.235
H -0.091 -2.711 -0.385
H -1.252 -1.530 0.072
H 1.337 1.007 0.734
H -0.697 2.710 -0.843
H -1.525 1.247 -1.469
H -2.423 2.431 -0.473

Rotational constants (GHz): 3.299, 1.156, 1.065